Calculated geometry (gas phase, Å, at the energy minimum)

27
C10H14N2O
C 1.7842 -0.7341 1.6131
H 0.6005 -1.7252 -1.9585
C -1.2239 2.8522 -0.1242
H 2.1272 -1.3865 2.4171
C -0.2448 0.1596 -2.5383
N -0.2882 0.7071 0.1797
C -0.7304 1.5994 -0.7091
H -1.0994 2.1321 -2.7576
H -0.8906 -0.7892 2.1991
C 0.2180 -0.7763 -1.6173
H 2.0370 -2.5773 -0.4055
H 1.5117 -3.3763 1.0732
H 1.4296 0.1994 2.0443
H -1.3209 -2.2083 1.2370
H 2.6339 -0.5141 0.9652
C 0.1827 -0.4699 -0.2590
C 1.1840 -2.7345 0.2557
H -0.1794 -2.3677 2.5779
H -1.1908 2.9566 0.9559
N -1.6735 3.7803 -0.8758
O -2.0843 4.8734 -0.1121
C -0.5081 -1.7128 1.7698
H -2.3938 5.4910 -0.7784
C 0.6629 -1.4201 0.8276
H 0.4100 -3.2686 -0.2968
C -0.7293 1.3720 -2.0869
H -0.2242 -0.0623 -3.5962
SMILES: CC(C)(C)c1cccc(/C=N/O)n1

37
C14H20N2S
C -1.3693 -2.5814 0.4916
C -3.3941 -2.2229 1.9401
H -1.3577 -3.6123 0.8258
C 0.1643 0.6770 -3.1898
H 2.1147 1.1040 -2.4448
C 0.6173 0.0472 -0.2200
H -3.6423 -3.2119 2.2786
C 1.8121 2.2706 -0.0463
H 2.7757 2.3413 1.8857
H -3.9153 0.9574 1.8310
H 0.2279 -2.9797 -0.7712
N -4.1201 -1.1174 2.3032
C 2.0776 1.7038 1.3417
C 0.7468 1.4607 -0.8178
C 1.0994 1.4838 -2.3069
H -4.9241 -1.1030 2.9022
H 1.5157 3.3194 0.0075
H 2.4716 -0.2455 2.1789
H -0.8663 1.0284 -3.1026
H 1.1492 1.7005 1.9165
N -2.5016 -0.3858 0.9872
H -0.2281 1.9460 -0.6972
H 2.6228 -0.4473 -0.8188
C -0.3153 -0.8577 -1.0376
H 1.1042 2.5272 -2.6378
H 0.0918 0.1517 0.7345
H 1.9474 -1.5700 0.3368
C -0.4673 -2.2196 -0.4318
H 0.4558 0.7467 -4.2370
S 0.2156 -1.0751 -2.7617
H 2.7505 2.2443 -0.6095
C 2.0037 -0.5126 0.0777
H -1.2899 -0.3696 -1.0651
C 2.6405 0.2793 1.2371
C -2.3932 -1.7607 1.1196
H 3.7218 0.3268 1.0953
C -3.5415 -0.0437 1.7049
SMILES: C(=C/[C@@H]1SCC[C@@H]2CCCC[C@@H]21)/c1c[nH]cn1

37
C14H20N2S
C 1.7858 -2.2547 -1.5071
H 0.3960 1.5235 1.5670
C -0.3704 3.1328 0.3746
H 1.7245 2.9953 -0.1441
C -0.7932 0.6531 0.0070
H 2.1541 0.7681 0.1235
C -1.8916 0.4733 2.7423
H -2.5841 2.1133 1.5407
C 0.7674 3.1947 -0.6298
H -3.1019 -0.3878 1.1907
H -0.9991 0.2058 3.3164
H -2.7162 0.5478 3.4530
H 3.2093 -1.2619 -0.2627
N 0.5577 -2.3620 -2.1391
H -1.3045 3.3960 -0.1298
S 0.5293 2.0474 -2.0047
C -2.1662 -0.6141 1.7111
N 1.7290 -4.1966 -2.5209
H -1.4508 2.5914 2.7936
C 0.5651 -3.5290 -2.7311
C -0.5320 1.7641 1.0310
H -0.2374 -3.9394 -3.3188
C 2.2374 -1.1163 -0.7210
H 3.5049 -3.6856 -1.4243
C 0.3098 0.5089 -1.0559
C 2.5193 -3.3942 -1.7375
H -1.7074 0.9239 -0.5361
H -0.0303 -0.2134 -1.7944
C -1.6644 1.8138 2.0561
H -1.2257 -1.4539 -0.0548
H 1.9650 -5.1056 -2.8721
H 0.8344 4.1813 -1.0871
H -0.2002 3.8819 1.1541
C 1.6276 0.0590 -0.5053
C -1.0294 -0.6903 0.7004
H -0.1113 -0.9904 1.2147
H -2.3005 -1.5803 2.2003
SMILES: C(=C/[C@@H]1SCC[C@H]2CCCC[C@@H]21)/c1c[nH]cn1

37
C14H20N2S
H 3.9631 0.5734 1.2004
H -1.5403 -1.6089 0.0030
C -2.3509 -0.0576 1.1288
C 3.2899 -0.4739 -1.2170
H 3.4699 0.6278 -3.0602
H 2.4712 1.3977 3.0076
H 2.7022 1.6131 0.5545
H -4.9517 1.2522 1.8011
C 1.4012 0.6483 -2.4324
C 2.8958 0.6809 -2.1339
H 2.3562 -0.3557 2.8616
C 0.5796 0.6542 -1.1469
C 0.1182 -0.6137 1.0332
C -3.7305 -0.2850 0.7293
C 2.8865 0.6432 1.0183
H 4.3564 -0.4291 -0.9836
N -4.1047 -1.2819 -0.1532
C 2.1559 0.5886 2.3502
H -0.4847 0.5855 -1.3766
H 0.7216 1.5995 -0.6185
H 3.1500 1.6344 -1.6638
H 3.1211 -1.4151 -1.7492
C -1.3276 -0.7965 0.6913
H 0.4542 -1.5058 1.5756
H 0.7859 -1.4341 -0.7981
H -6.8623 0.1153 0.5536
H 1.1202 1.4956 -3.0599
H 2.7088 -1.4313 0.6071
S 0.3703 0.7839 2.1632
H -6.0316 -1.7946 -0.8863
H -2.1824 0.7647 1.8146
C 2.4805 -0.4954 0.0821
C -4.8366 0.4194 1.1323
H 1.1706 -0.2578 -3.0017
C -5.4029 -1.1738 -0.2721
N -5.9008 -0.1598 0.4845
C 0.9778 -0.5078 -0.2390
SMILES: C(=C\[C@@H]1SCC[C@@H]2CCCC[C@@H]21)/c1c[nH]cn1

31
C12H13NO5
C -0.1104 1.2597 -1.5000
C 1.5443 -2.8696 1.9865
C 0.5753 0.4779 0.7708
H 0.6477 -1.6113 4.3199
H 2.1532 -2.4678 2.7924
O 1.1093 -1.7817 1.1398
O -1.6540 3.6106 -5.5394
H -0.6699 4.5935 -1.9348
H -1.3365 -3.5049 3.8112
O -1.4636 5.2136 -4.0941
H 0.4843 1.4516 1.2296
C -0.6051 3.5390 -2.1504
H -0.2235 -4.0384 1.6848
H 0.0841 2.9821 -0.2155
O 0.1493 -2.3889 4.5949
C -0.5356 -2.8596 3.4541
C -0.1879 2.6256 -1.1980
O 1.2134 -0.3508 2.8806
C -0.8743 1.7350 -3.7538
H 0.7671 -4.5111 3.0657
C -0.4535 0.8334 -2.7866
N -1.3878 4.0407 -4.4274
C 0.9963 -0.5785 1.7092
H -0.3929 -0.2187 -3.0289
H 0.4203 -0.7567 -0.8968
C -0.9436 3.0751 -3.4145
H -1.1450 1.4190 -4.7485
C 0.3164 0.2548 -0.5243
C 0.3657 -3.6546 2.5206
H 2.1616 -3.4873 1.3405
H -1.0047 -2.0320 2.9122
SMILES: O=C(/C=C/c1ccc([N+](=O)[O-])cc1)OCCCO

20
C5H9BO5
C 0.7911 -0.8837 -0.4439
C 1.0514 -0.1548 0.6401
H -1.9082 -0.0949 -3.9278
H -1.2757 2.5582 2.3705
O 1.8130 -1.4769 -1.1592
H 1.1823 -0.8891 -2.9928
H -0.6736 2.1740 3.9955
C 0.3195 1.1667 2.4173
B -0.6824 -0.6642 -2.5507
H -1.3190 -0.6924 -0.4329
C -0.9133 1.7641 3.0214
C -0.5429 -1.1442 -1.0455
O 0.3662 -0.6024 -3.4145
H 2.0356 0.0265 1.0438
O -0.0030 0.4261 1.3283
H 2.6527 -1.2929 -0.7296
H -0.7184 -2.2258 -1.0343
O -1.9233 -0.3277 -2.9966
H -1.6965 1.0149 3.1003
O 1.4444 1.3187 2.8107
SMILES: CC(=O)O/C=C(/O)CB(O)O